## Enthalpies of isomers, computed (isolated molecules, 298.15 K)

### C6H9NO3 (±0.8 kJ/mol)

| isomer | ΔH relative to the lowest isomer listed (kJ/mol) |
| --- | --- |
| NC(=O)[C@H](O)/C=C\[C@@H]1CO1 | 0.0 |
| NC(=O)[C@H](O)/C=C/[C@@H]1CO1 | 4.9 |
| NC(=O)[C@H](O)/C=C/[C@H]1CO1 | 0.9 |
| NC(=O)[C@H](O)/C=C\[C@H]1CO1 | 2.3 |

### C4H7NO3S (±1.7 kJ/mol)

| isomer | ΔH relative to the lowest isomer listed (kJ/mol) |
| --- | --- |
| O=[N+]([O-])[C@H]1CO[C@H](S)C1 | 136.4 |
| C=NOC(=O)C[S@](C)=O | 88.0 |
| CCOC(=S)C[N+](=O)[O-] | 153.8 |
| COC(=O)/C(CS)=N/O | 0.0 |
| CS[C@H](O)/C=C/[N+](=O)[O-] | 179.1 |

### C12H16N2O5S (±4 kJ/mol)

| isomer | ΔH relative to the lowest isomer listed (kJ/mol) |
| --- | --- |
| CC(=O)N(C(C)=O)c1ccc(OCCS(N)(=O)=O)cc1 | 96.2 |
| CC(C)(CC(=O)O)c1cc(S(N)(=O)=O)ccc1C(N)=O | 0.0 |
| COC(=O)N[C@]1(Sc2ccoc2)CCOCN1C(C)=O | 162.7 |